Enthalpies of isomers (computed, gas phase, 298.15 K, ±1 kJ/mol)

C10H14O

isomer: relative enthalpy (kJ/mol)
CC#C/C=C/[C@@H]1C[C@@H]1COC: 8.8
CC#C/C=C/[C@@H]1C[C@H]1COC: 8.6
CC#C/C=C\[C@@H]1C[C@@H]1COC: 7.0
CC#C/C=C\[C@@H]1C[C@H]1COC: 0.0

C12H21NS

C#C[C@@]1(N(C)C(C)C)CCC[C@@H](S)C1: 24.6
C#C[C@@]1(N(C)C(C)C)CCC[C@H](S)C1: 0.0

C8H12ClF3O

FC(F)(F)O[C@H]1CC[C@H](CCl)CC1: 0.0
FC(F)(F)O[C@H]1CC[C@@H](CCl)CC1: 0.0